Snake of single atoms of S, S12, calculated

Start (Å):
S -0.07 -0.07 -0.11
S 1.10 1.68 0.03
S 2.65 2.66 -0.09
S 4.13 1.33 0.17
S 5.19 -0.27 0.10
S 6.27 -1.94 0.03
S 7.94 -2.60 0.05
S 9.33 -1.13 0.06
S 10.22 0.59 -0.12
S 11.59 1.96 -0.01
S 13.21 2.40 -0.03
S 14.54 0.85 0.05

Relaxed: 3 S4
Energy released: 240 kcal/mol, ±2%

Relaxed positions (Å):
S (3.36, 0.81, -0.03); S (2.46, 2.48, 0.11); S (4.04, 3.93, 0.12); S (5.63, 2.90, -0.02); S (6.08, -1.41, -0.21); S (6.00, -3.31, -0.10); S (8.03, -3.93, 0.10); S (9.03, -2.31, 0.09); S (8.67, 1.10, -0.33); S (9.60, 2.75, -0.18); S (11.62, 2.18, 0.26); S (11.58, 0.28, 0.31)

Heated to 2200 K, 1.5 ps at each temperature: S4 and 4 S2